**Calculated geometry of S[C@]12CCC[C@@H]1CC[C@@H](CN1CCCCCC1)C2, C16H29NS (isolated molecules, Å, at the energy minimum)**

Rotational constants (GHz): 0.744, 0.194, 0.182

47
C16H29NS
S -1.356 1.145 -2.635
C 0.405 0.960 -2.140
C 1.011 2.338 -2.422
C 1.261 2.353 -3.950
C 1.235 0.872 -4.407
C 1.218 0.086 -3.102
C 0.792 -1.367 -3.086
C 0.894 -1.899 -1.654
C 0.127 -1.046 -0.638
C 0.357 -1.597 0.765
N -0.280 -0.818 1.817
C 0.173 -1.223 3.146
C 0.400 -0.021 4.058
C -0.859 0.699 4.526
C -1.856 1.043 3.422
C -2.498 -0.207 2.819
C -1.729 -0.822 1.655
C 0.528 0.429 -0.721
H -1.725 -0.138 -2.593
H 0.381 3.160 -2.084
H 1.955 2.402 -1.877
H 2.215 2.825 -4.178
H 0.489 2.925 -4.461
H 2.094 0.613 -5.025
H 0.334 0.663 -4.983
H 2.237 0.121 -2.688
H 1.426 -1.958 -3.750
H -0.230 -1.463 -3.463
H 0.538 -2.930 -1.603
H 1.951 -1.917 -1.366
H -0.938 -1.131 -0.874
H 1.433 -1.593 0.955
H 0.025 -2.651 0.791
H -0.512 -1.948 3.609
H 1.127 -1.738 3.028
H 0.964 -0.348 4.936
H 1.036 0.676 3.507
H -1.376 0.076 5.262
H -0.563 1.610 5.049
H -2.639 1.670 3.853
H -1.371 1.631 2.639
H -3.498 0.024 2.448
H -2.633 -0.945 3.612
H -1.959 -0.253 0.752
H -2.100 -1.849 1.488
H 1.578 0.520 -0.416
H -0.062 1.022 -0.022